## Bonds broken and formed (calculated, gas phase, 298.15 K, bond dissociation enthalpies in kcal/mol, from a machine-learned potential, ±0.5 kcal/mol)

COC(C)=NCCl + methane, C → CCN=C(C)OC + hydrogen chloride, Cl: ΔH -3.1 kcal/mol
  broken: C-Cl in COC(C)=NCCl 74.1, C-H in methane, C 104.7
  formed: C-C in CCN=C(C)OC 78.9, Cl-H in hydrogen chloride, Cl 103.0